Conformers, computed (isolated molecules, atoms numbered as in the SMILES, hydrogens last, machine-learned potential, ±0.004 eV)

C=CC[SiH2]C(F)(F)F:

{"conformer": "1", "shape": "C1-C2-C3-Si4 -103°; C2-C3-Si4-C5 -174°; C3-Si4-C5-F6 59°", "energy_above_the_lowest_ev": 0.000}
{"conformer": "2", "shape": "C1-C2-C3-Si4 -110°; C2-C3-Si4-C5 -66°; C3-Si4-C5-F6 -57°", "energy_above_the_lowest_ev": 0.007}
{"conformer": "3", "shape": "C1-C2-C3-Si4 -108°; C2-C3-Si4-C5 67°; C3-Si4-C5-F6 -69°", "energy_above_the_lowest_ev": 0.015}
{"conformer": "4", "shape": "C1-C2-C3-Si4 -1°; C2-C3-Si4-C5 -179°; C3-Si4-C5-F6 59°", "energy_above_the_lowest_ev": 0.057}
{"conformer": "5", "shape": "C1-C2-C3-Si4 -2°; C2-C3-Si4-C5 -72°; C3-Si4-C5-F6 -49°", "energy_above_the_lowest_ev": 0.081}

C=CC[SiH2]C(N)=O:

{"conformer": "1", "shape": "C1-C2-C3-Si4 -94°; C2-C3-Si4-C5 67°; C3-Si4-C5-N6 -131°; Si4-C5-N6-H15 176°", "energy_above_the_lowest_ev": 0.000}
{"conformer": "2", "shape": "C1-C2-C3-Si4 -114°; C2-C3-Si4-C5 62°; C3-Si4-C5-N6 -18°; Si4-C5-N6-H15 -175°", "energy_above_the_lowest_ev": 0.002}
{"conformer": "3", "shape": "C1-C2-C3-Si4 106°; C2-C3-Si4-C5 55°; C3-Si4-C5-N6 -140°; Si4-C5-N6-H15 178°", "energy_above_the_lowest_ev": 0.006}
{"conformer": "4", "shape": "C1-C2-C3-Si4 -107°; C2-C3-Si4-C5 -168°; C3-Si4-C5-N6 -135°; Si4-C5-N6-H15 3°", "energy_above_the_lowest_ev": 0.030}
{"conformer": "5", "shape": "C1-C2-C3-Si4 -112°; C2-C3-Si4-C5 -68°; C3-Si4-C5-N6 -147°; Si4-C5-N6-H15 180°", "energy_above_the_lowest_ev": 0.040}

C=CC[SiH2]CB(O)O:

{"conformer": "1", "shape": "C1-C2-C3-Si4 122°; C2-C3-Si4-C5 -53°; C3-Si4-C5-B6 -54°; Si4-C5-B6-O7 78°; C5-B6-O7-H18 -1°", "energy_above_the_lowest_ev": 0.000}
{"conformer": "2", "shape": "C1-C2-C3-Si4 -99°; C2-C3-Si4-C5 64°; C3-Si4-C5-B6 68°; Si4-C5-B6-O7 -75°; C5-B6-O7-H18 179°", "energy_above_the_lowest_ev": 0.043}
{"conformer": "3", "shape": "C1-C2-C3-Si4 -102°; C2-C3-Si4-C5 -53°; C3-Si4-C5-B6 -56°; Si4-C5-B6-O7 -94°; C5-B6-O7-H18 -2°", "energy_above_the_lowest_ev": 0.054}
{"conformer": "4", "shape": "C1-C2-C3-Si4 104°; C2-C3-Si4-C5 57°; C3-Si4-C5-B6 -178°; Si4-C5-B6-O7 -80°; C5-B6-O7-H18 0°", "energy_above_the_lowest_ev": 0.100}

C=CC[SiH2]CC:

{"conformer": "1", "shape": "C1-C2-C3-Si4 108°; C2-C3-Si4-C5 -59°; C3-Si4-C5-C6 -59°", "energy_above_the_lowest_ev": 0.000}
{"conformer": "2", "shape": "C1-C2-C3-Si4 106°; C2-C3-Si4-C5 -62°; C3-Si4-C5-C6 179°", "energy_above_the_lowest_ev": 0.013}
{"conformer": "3", "shape": "C1-C2-C3-Si4 -103°; C2-C3-Si4-C5 -54°; C3-Si4-C5-C6 -56°", "energy_above_the_lowest_ev": 0.017}
{"conformer": "4", "shape": "C1-C2-C3-Si4 -103°; C2-C3-Si4-C5 -56°; C3-Si4-C5-C6 -179°", "energy_above_the_lowest_ev": 0.027}
{"conformer": "5", "shape": "C1-C2-C3-Si4 106°; C2-C3-Si4-C5 175°; C3-Si4-C5-C6 60°", "energy_above_the_lowest_ev": 0.028}

C=CC[SiH2]CC1CC1:

{"conformer": "1", "shape": "C1-C2-C3-Si4 -115°; C2-C3-Si4-C5 66°; C3-Si4-C5-C6 65°; Si4-C5-C6-C7 -158°", "energy_above_the_lowest_ev": 0.000}
{"conformer": "2", "shape": "C1-C2-C3-Si4 108°; C2-C3-Si4-C5 -58°; C3-Si4-C5-C6 -56°; Si4-C5-C6-C7 -152°", "energy_above_the_lowest_ev": 0.008}
{"conformer": "3", "shape": "C1-C2-C3-Si4 105°; C2-C3-Si4-C5 -64°; C3-Si4-C5-C6 -178°; Si4-C5-C6-C7 -153°", "energy_above_the_lowest_ev": 0.023}
{"conformer": "4", "shape": "C1-C2-C3-Si4 -106°; C2-C3-Si4-C5 63°; C3-Si4-C5-C6 -178°; Si4-C5-C6-C7 -84°", "energy_above_the_lowest_ev": 0.026}
{"conformer": "5", "shape": "C1-C2-C3-Si4 -107°; C2-C3-Si4-C5 -177°; C3-Si4-C5-C6 -63°; Si4-C5-C6-C7 156°", "energy_above_the_lowest_ev": 0.027}

C=CC[SiH2]CCCO:

{"conformer": "1", "shape": "C1-C2-C3-Si4 -120°; C2-C3-Si4-C5 51°; C3-Si4-C5-C6 74°; Si4-C5-C6-C7 -69°; C5-C6-C7-O8 -61°", "energy_above_the_lowest_ev": 0.000}
{"conformer": "2", "shape": "C1-C2-C3-Si4 -107°; C2-C3-Si4-C5 58°; C3-Si4-C5-C6 59°; Si4-C5-C6-C7 179°; C5-C6-C7-O8 178°", "energy_above_the_lowest_ev": 0.008}
{"conformer": "3", "shape": "C1-C2-C3-Si4 -108°; C2-C3-Si4-C5 55°; C3-Si4-C5-C6 92°; Si4-C5-C6-C7 -63°; C5-C6-C7-O8 64°", "energy_above_the_lowest_ev": 0.008}
{"conformer": "4", "shape": "C1-C2-C3-Si4 -103°; C2-C3-Si4-C5 -54°; C3-Si4-C5-C6 -57°; Si4-C5-C6-C7 -178°; C5-C6-C7-O8 -177°", "energy_above_the_lowest_ev": 0.029}
{"conformer": "5", "shape": "C1-C2-C3-Si4 -105°; C2-C3-Si4-C5 64°; C3-Si4-C5-C6 -179°; Si4-C5-C6-C7 176°; C5-C6-C7-O8 -61°", "energy_above_the_lowest_ev": 0.032}